## Bond dissociation enthalpies (calculated, isolated molecules, 298.15 K, machine-learned potential, ±0.02 eV)

### CC#CPCc1ccc(OC)cc1

{"bond": "C-C", "radicals_formed": "methyl radical, [CH3] + [C]#CPCc1ccc(OC)cc1", "bond_dissociation_enthalpy_ev": 5.157}
{"bond": "C-H", "radicals_formed": "CC#CPCc1c[c]c(OC)cc1 + hydrogen atom, [H]", "bond_dissociation_enthalpy_ev": 4.873}
{"bond": "C-H", "radicals_formed": "CC#CPCc1[c]cc(OC)cc1 + hydrogen atom, [H]", "bond_dissociation_enthalpy_ev": 4.872}
{"bond": "C-P", "radicals_formed": "[C]#CC + COc1ccc(C[PH])cc1", "bond_dissociation_enthalpy_ev": 4.787}
{"bond": "C-O", "radicals_formed": "CC#CPCc1cc[c]cc1 + methoxy radical, C[O]", "bond_dissociation_enthalpy_ev": 4.407}
{"bond": "C-C", "radicals_formed": "[CH2]PC#CC + COc1cc[c]cc1", "bond_dissociation_enthalpy_ev": 4.387}
{"bond": "C-H", "radicals_formed": "[CH2]Oc1ccc(CPC#CC)cc1 + hydrogen atom, [H]", "bond_dissociation_enthalpy_ev": 4.222}
{"bond": "C-H", "radicals_formed": "[CH2]C#CPCc1ccc(OC)cc1 + hydrogen atom, [H]", "bond_dissociation_enthalpy_ev": 3.880}
{"bond": "C-H", "radicals_formed": "CC#CP[CH]c1ccc(OC)cc1 + hydrogen atom, [H]", "bond_dissociation_enthalpy_ev": 3.807}
{"bond": "P-H", "radicals_formed": "CC#C[P]Cc1ccc(OC)cc1 + hydrogen atom, [H]", "bond_dissociation_enthalpy_ev": 3.308}
{"bond": "C-O", "radicals_formed": "CC#CPCc1ccc([O])cc1 + methyl radical, [CH3]", "bond_dissociation_enthalpy_ev": 2.719}
{"bond": "C-P", "radicals_formed": "CC#C[PH] + [CH2]c1ccc(OC)cc1", "bond_dissociation_enthalpy_ev": 2.427}

### CN(C)c1cccc(C(=O)NCBr)c1

{"bond": "C-H", "radicals_formed": "CN(C)c1c[c]cc(C(=O)NCBr)c1 + hydrogen atom, [H]", "bond_dissociation_enthalpy_ev": 4.882}
{"bond": "C-H", "radicals_formed": "CN(C)c1cc[c]c(C(=O)NCBr)c1 + hydrogen atom, [H]", "bond_dissociation_enthalpy_ev": 4.846}
{"bond": "C-H", "radicals_formed": "CN(C)c1[c]ccc(C(=O)NCBr)c1 + hydrogen atom, [H]", "bond_dissociation_enthalpy_ev": 4.838}
{"bond": "C-H", "radicals_formed": "CN(C)c1[c]c(C(=O)NCBr)ccc1 + hydrogen atom, [H]", "bond_dissociation_enthalpy_ev": 4.777}
{"bond": "N-H", "radicals_formed": "CN(C)c1cccc(C(=O)[N]CBr)c1 + hydrogen atom, [H]", "bond_dissociation_enthalpy_ev": 4.647}
{"bond": "C-C", "radicals_formed": "CN(C)c1c[c]ccc1 + O=[C]NCBr", "bond_dissociation_enthalpy_ev": 4.478}
{"bond": "C-N", "radicals_formed": "CN(C)c1cccc([C]=O)c1 + [NH]CBr", "bond_dissociation_enthalpy_ev": 4.170}
{"bond": "C-N", "radicals_formed": "C[N]C + O=C(NCBr)c1c[c]ccc1", "bond_dissociation_enthalpy_ev": 4.160}
{"bond": "C-H", "radicals_formed": "CN(C)c1cccc(C(=O)N[CH]Br)c1 + hydrogen atom, [H]", "bond_dissociation_enthalpy_ev": 4.134}
{"bond": "C-N", "radicals_formed": "CN(C)c1cccc(C([NH])=O)c1 + [CH2]Br", "bond_dissociation_enthalpy_ev": 4.099}
{"bond": "C-H", "radicals_formed": "[CH2]N(C)c1cccc(C(=O)NCBr)c1 + hydrogen atom, [H]", "bond_dissociation_enthalpy_ev": 3.917}
{"bond": "C-N", "radicals_formed": "methyl radical, [CH3] + C[N]c1cccc(C(=O)NCBr)c1", "bond_dissociation_enthalpy_ev": 3.091}
{"bond": "C-Br", "radicals_formed": "[CH2]NC(=O)c1cccc(N(C)C)c1 + bromine atom, [Br]", "bond_dissociation_enthalpy_ev": 2.779}

### O=[N+]([O-])c1ccc(C(Cl)CO)cc1

{"bond": "C-H", "radicals_formed": "O=[N+]([O-])c1[c]cc(C(Cl)CO)cc1 + hydrogen atom, [H]", "bond_dissociation_enthalpy_ev": 5.019}
{"bond": "C-H", "radicals_formed": "O=[N+]([O-])c1c[c]c(C(Cl)CO)cc1 + hydrogen atom, [H]", "bond_dissociation_enthalpy_ev": 4.934}
{"bond": "O-H", "radicals_formed": "[O]CC(Cl)c1ccc([N+](=O)[O-])cc1 + hydrogen atom, [H]", "bond_dissociation_enthalpy_ev": 4.648}
{"bond": "C-C", "radicals_formed": "O=[N+]([O-])c1cc[c]cc1 + OC[CH]Cl", "bond_dissociation_enthalpy_ev": 4.423}
{"bond": "C-O", "radicals_formed": "[CH2]C(Cl)c1ccc([N+](=O)[O-])cc1 + hydroxyl radical, [OH]", "bond_dissociation_enthalpy_ev": 4.135}
{"bond": "C-H", "radicals_formed": "O=[N+]([O-])c1ccc(C(Cl)[CH]O)cc1 + hydrogen atom, [H]", "bond_dissociation_enthalpy_ev": 4.095}
{"bond": "C-H", "radicals_formed": "O=[N+]([O-])c1ccc([C](Cl)CO)cc1 + hydrogen atom, [H]", "bond_dissociation_enthalpy_ev": 3.803}
{"bond": "C-C", "radicals_formed": "O=[N+]([O-])c1ccc([CH]Cl)cc1 + [CH2]O", "bond_dissociation_enthalpy_ev": 3.216}
{"bond": "C-Cl", "radicals_formed": "O=[N+]([O-])c1ccc([CH]CO)cc1 + chlorine atom, [Cl]", "bond_dissociation_enthalpy_ev": 3.182}
{"bond": "C-N", "radicals_formed": "O=[N+][O-] + OCC(Cl)c1cc[c]cc1", "bond_dissociation_enthalpy_ev": 3.170}

### C#Cc1ccc(C#C)cc1

{"bond": "C-C", "radicals_formed": "[C]#C + C#Cc1cc[c]cc1", "bond_dissociation_enthalpy_ev": 6.068}
{"bond": "C-H", "radicals_formed": "[C]#Cc1ccc(C#C)cc1 + hydrogen atom, [H]", "bond_dissociation_enthalpy_ev": 5.669}
{"bond": "C-H", "radicals_formed": "C#Cc1[c]cc(C#C)cc1 + hydrogen atom, [H]", "bond_dissociation_enthalpy_ev": 4.952}